**Calculated conformers (gas phase, atoms numbered as in the SMILES, hydrogens last, from a machine-learned potential, ±0.4 kJ/mol)**

CC(C)n1ncc(C(=O)O)n1:

| conformer | shape | energy above the lowest (kJ/mol) |
| --- | --- | --- |
| 1 | C1-C2-N4-N5 -63°; C6-C7-C8-O9 1°; C7-C8-O10-H20 180° | 0.00 |
| 2 | C1-C2-N4-N5 -118°; C6-C7-C8-O9 0°; C7-C8-O10-H20 180° | 0.02 |
| 3 | C1-C2-N4-N5 62°; C6-C7-C8-O9 0°; C7-C8-O10-H20 0°; hydrogen bond O10-H···N11 2.16 Å | 0.90 |
| 4 | C1-C2-N4-N5 -118°; C6-C7-C8-O9 0°; C7-C8-O10-H20 0°; hydrogen bond O10-H···N11 2.16 Å | 1.33 |
| 5 | C1-C2-N4-N5 -117°; C6-C7-C8-O9 -180°; C7-C8-O10-H20 -180° | 2.10 |

NNc1nc2c(c(CO[C@]3(C(F)F)CCCc4[nH]cnc43)n1)CC2:

| conformer | shape | energy above the lowest (kJ/mol) |
| --- | --- | --- |
| 1 | H25-N1-N2-C3 86°; N1-N2-C3-N4 163°; C6-C7-C8-O9 145°; C7-C8-O9-C10 -78°; C8-O9-C10-C11 -94° | 0.00 |
| 2 | H25-N1-N2-C3 29°; N1-N2-C3-N4 -164°; C6-C7-C8-O9 -14°; C7-C8-O9-C10 136°; C8-O9-C10-C11 -170° | 2.54 |
| 3 | H25-N1-N2-C3 -31°; N1-N2-C3-N4 165°; C6-C7-C8-O9 7°; C7-C8-O9-C10 -166°; C8-O9-C10-C11 -158° | 4.03 |
| 4 | H25-N1-N2-C3 30°; N1-N2-C3-N4 17°; C6-C7-C8-O9 -8°; C7-C8-O9-C10 -96°; C8-O9-C10-C11 -74° | 7.69 |
| 5 | H25-N1-N2-C3 82°; N1-N2-C3-N4 -17°; C6-C7-C8-O9 -62°; C7-C8-O9-C10 -74°; C8-O9-C10-C11 -151° | 8.22 |